## Geometry (computed, isolated molecules, Å, at the energy minimum)

### COC(=O)C[C@](O)(OC)c1ccc(C#N)cc1, C12H13NO4

Rotational constants (GHz): 1.189, 0.211, 0.205

30
C12H13NO4
C 1.1811 0.3867 0.8282
O 0.5886 -1.4078 -0.5185
C -1.0499 0.3592 -0.2956
H 0.1389 -1.4695 2.0194
C -1.7470 1.6293 -2.2269
O 3.4663 -0.0729 1.1874
H 1.6159 0.8908 -0.0301
H -2.3978 0.3514 1.3637
C -0.8193 0.8188 -1.5923
H 0.8116 1.1382 1.5268
H -1.1391 -1.9722 -1.5335
C -3.1564 1.5317 -0.2622
H -1.5744 1.9841 -3.2324
H -4.0683 1.8111 0.2446
C -3.8824 2.8306 -2.2083
H -0.6850 -3.0095 -0.1647
C 4.5089 -0.8059 1.8486
O 1.9932 -1.3042 2.3367
O -0.5881 -1.1335 1.4713
H 0.0848 0.5232 -2.1065
N -4.6568 3.5132 -2.7336
H 4.4303 -1.8620 1.6076
H 5.4355 -0.3911 1.4716
C 2.2321 -0.4322 1.5297
C -2.9196 1.9888 -1.5582
C 0.0071 -0.4927 0.3868
C -2.2208 0.7188 0.3648
C -0.3014 -2.4113 -0.9886
H 0.2781 -3.0361 -1.6604
H 4.4341 -0.6751 2.9244

### N[C@H]1Nc2nncnc2[C@@H](CC(=O)Oc2cc3cnncc3o2)N1, C13H12N8O3

Rotational constants (GHz): 0.607, 0.098, 0.094

36
C13H12N8O3
H -2.4354 -0.3087 1.3479
C -4.0680 1.3880 -3.1285
N 5.6465 -3.1951 1.8724
C -3.7553 1.3461 -0.5507
H -0.2358 2.3155 -1.7071
H 2.9901 -4.8490 0.8990
N -2.8258 1.0837 -2.7066
C -0.1739 1.2324 -1.6171
C -2.3865 0.7852 1.3770
C -2.6646 1.0542 -1.4047
H 6.1019 -1.2127 1.7056
C 3.6294 -3.9905 1.0439
C 5.3515 -1.9593 1.4864
C -1.3329 0.6899 -0.7936
C 4.1510 -1.6494 0.8410
O 1.9988 1.6824 -0.6706
C 1.1443 0.9082 -0.9788
H -4.4285 1.3149 1.3534
N -3.5824 1.3860 0.8083
N 4.7925 -4.2059 1.6537
N -5.1164 1.6347 -2.3643
H -4.2348 1.4279 -4.1941
H -2.2541 2.1985 2.8149
O 2.1599 -2.3045 -0.0001
C 3.2944 -2.7141 0.6319
H -1.1492 2.1749 0.5939
H 3.8375 0.5290 0.2608
N -4.9601 1.6134 -1.0379
H -1.5371 0.7736 3.2061
H -1.2594 -0.4011 -0.7698
C 2.3252 -0.9659 -0.1807
N -1.2244 1.1604 0.5866
C 3.5003 -0.4870 0.2962
O 1.2491 -0.4521 -0.8039
H -0.2128 0.8050 -2.6181
N -2.3348 1.1916 2.7478

### O=S(=O)(Nc1cc2ncccc2nn1)[C@H]1CCC[C@H]1F, C12H13FN4O2S

Rotational constants (GHz): 0.637, 0.194, 0.179

33
C12H13FN4O2S
H 3.9448 -0.4567 0.5809
N -1.6888 -0.9845 -0.7293
N -2.7953 1.5267 2.3486
H -3.7891 -2.2597 2.2869
F 1.4927 -1.2154 -2.6240
C 2.0963 0.6607 -1.3060
C 2.5856 -0.4199 -2.2587
H -0.5100 -0.1260 -2.5213
H -3.7872 1.6335 4.1205
C -1.6797 1.2227 0.2514
C -3.4962 0.9764 3.3097
O 0.9916 1.8895 -3.2887
H 0.9951 -0.7067 -0.0636
C -3.5236 -1.2131 2.3281
C -3.8887 -0.3891 3.3521
H 3.0090 -0.0316 -3.1802
H 4.5631 -0.9538 -1.5998
C -2.4205 0.7083 1.3200
O 0.5079 2.6783 -0.9778
C 1.8903 -0.0897 0.0078
H -4.4701 -0.7479 4.1883
N -0.5972 0.6590 -1.8850
H 3.4338 -2.2965 -1.6874
C 3.5344 -1.2513 -1.4041
S 0.7306 1.6268 -1.9145
C 3.1400 -0.9825 0.0693
C -2.7637 -0.6594 1.2704
H 2.8905 1.4059 -1.1986
N -2.4026 -1.4688 0.2422
H -1.4039 2.2637 0.2135
H 1.7871 0.5757 0.8612
H 2.9491 -1.9001 0.6197
C -1.3254 0.3258 -0.7315

### CN(/C=C/c1ccncc1)CC1CC1, C12H16N2

Rotational constants (GHz): 1.774, 0.258, 0.248

30
C12H16N2
H 0.8949 1.2455 1.4162
N -2.7409 0.3893 4.5058
C -2.5293 -0.6883 3.7418
H -3.1488 -1.5497 3.9585
H -1.4668 -1.6867 2.1881
C -1.5835 -0.7598 2.7318
H 3.0066 0.2350 -1.3639
C 0.1257 -0.3760 -2.7362
C 0.1229 -0.7139 -4.1988
C 0.3249 -0.5255 0.4186
H -0.7976 -0.5953 -4.7483
C -0.7840 0.3550 2.4504
H 2.7347 0.6084 0.3422
N 1.2910 -0.5901 -0.5492
H 1.7887 1.4407 -0.9057
H -0.8038 -0.0058 -2.3227
H 0.3781 1.4796 -3.9359
H 0.7372 -1.5450 -4.5146
C -1.9672 1.4468 4.2471
H -2.1325 2.3187 4.8678
H -0.4152 2.3766 3.1006
H 1.9065 0.5157 -3.7169
H 1.8515 -1.5519 -2.2989
H 0.3718 -2.1409 -1.5507
C 2.2494 0.4874 -0.6252
C -0.9985 1.4786 3.2547
C 0.9316 -1.2375 -1.7994
C 0.2224 0.3987 1.3980
C 0.8261 0.5233 -3.7145
H -0.3959 -1.3326 0.3594

### COc1ccc(C[C@H](B(O)O)C(=O)O)cc1, C10H13BO5

Rotational constants (GHz): 1.240, 0.245, 0.226

29
C10H13BO5
H -1.1651 -1.8944 2.6491
H 0.8210 -2.0377 -0.4833
B 2.2439 0.6471 3.0342
H 2.0744 1.3072 0.4302
C 0.2524 -1.2033 -0.8748
C -3.1953 0.3632 -3.7757
H -0.9765 -2.4390 -2.1403
C -0.2001 1.1415 -0.9646
H -3.7518 0.8990 -3.0046
H -1.7633 1.7667 -2.2875
O 3.0198 -0.3350 3.5543
C -0.7511 -1.4390 -1.7988
C -1.2122 0.9246 -1.8986
C 1.0317 0.3431 2.0503
H 2.3760 -0.4235 0.5323
H 3.3152 2.0400 3.8363
C 1.6002 0.3407 0.6015
O 2.5331 1.9518 3.2866
H -2.5487 1.0633 -4.3074
C -1.4894 -0.3736 -2.3160
H -3.8905 -0.0892 -4.4746
C 0.4352 -0.9974 2.3358
O 1.0787 -2.0222 2.4377
H 0.2595 1.1070 2.1206
H 2.6942 -1.2054 3.2886
H 0.0096 2.1555 -0.6468
O -2.4493 -0.7021 -3.2221
C 0.5445 0.0930 -0.4397
O -0.8959 -0.9820 2.4774

### CC(C)CNC(=O)NCC(F)(F)F, C7H13F3N2O

Rotational constants (GHz): 2.271, 0.287, 0.280

26
C7H13F3N2O
H 1.7728 -0.7945 1.7670
H -2.2640 -0.0602 3.1072
O -0.8032 1.2675 -0.6165
H 1.8727 1.8749 -3.0490
C -0.0560 0.3465 -0.8855
H 0.9565 -2.0067 2.7643
H 0.7307 -1.4430 -0.3235
H -1.4537 -1.5536 3.5883
C 1.0438 -0.9358 2.5655
H 0.3356 2.3612 -2.2993
C -1.2972 -0.4985 3.3535
N 0.9121 0.4360 -1.8754
C -0.8928 -1.0048 0.9547
F 0.7529 0.1819 -4.6969
C -0.3121 -0.3456 2.2030
C 0.8690 1.5478 -2.7834
H -1.8688 -0.5765 0.7354
H -1.0268 -2.0740 1.1314
H 1.2731 -0.4275 -2.2432
H -0.9240 -0.0104 4.2531
N -0.0810 -0.8576 -0.2400
H 1.4459 -0.4639 3.4613
F 0.1693 2.2506 -4.9076
H -0.1914 0.7168 1.9797
F -1.1158 0.8590 -3.8735
C 0.1523 1.2104 -4.0706